# Calculated conformers of CC(C)(C)/C=C/C=C\F (isolated molecules, atoms numbered as in the SMILES, hydrogens last, from a machine-learned potential, ±0.4 kJ/mol)

conformer: shape | ΔE (kJ/mol)
1: C1-C2-C5-C6 0°; C5-C6-C7-C8 -180° | 0.00
2: C1-C2-C5-C6 -121°; C5-C6-C7-C8 -1° | 11.50